Bond strengths of Nc1ccc(CC(=O)CC(O)C=O)cc1, computed (isolated molecules, 298.15 K, ±3 kJ/mol):

bond	radicals formed	bond dissociation enthalpy (kJ/mol)
C-N	[NH2] + O=CC(O)CC(=O)Cc1cc[c]cc1	438
C-C	Nc1cc[c]cc1 + [CH2]C(=O)CC(O)C=O	412
C-C	[CH2]c1ccc(N)cc1 + O=[C]CC(O)C=O	306
C-C	Nc1ccc(C[C]=O)cc1 + [CH2]C(O)C=O	359
C-C	[CH2]C(=O)Cc1ccc(N)cc1 + O=C[CH]O	277
C-O	Nc1ccc(CC(=O)C[CH]C=O)cc1 + [OH]	365
C-C	Nc1ccc(CC(=O)C[CH]O)cc1 + [CH]=O	332
N-H	[NH]c1ccc(CC(=O)CC(O)C=O)cc1 + [H]	382
C-H	Nc1[c]cc(CC(=O)CC(O)C=O)cc1 + [H]	474
C-H	Nc1c[c]c(CC(=O)CC(O)C=O)cc1 + [H]	471
C-H	Nc1ccc([CH]C(=O)CC(O)C=O)cc1 + [H]	337
C-H	Nc1ccc(CC(=O)[CH]C(O)C=O)cc1 + [H]	389
C-H	Nc1ccc(CC(=O)C[C](O)C=O)cc1 + [H]	325
O-H	Nc1ccc(CC(=O)CC([O])C=O)cc1 + [H]	448
C-H	Nc1ccc(CC(=O)CC(O)[C]=O)cc1 + [H]	379